A relaxed molecule: calculated positions (bohr); atoms in the order of the SMILES, hydrogens last

19
C8H10O
C -5.372 4.097 -1.290
C -4.195 1.869 -1.020
C -1.539 1.720 -0.363
C -0.083 -0.362 -0.019
C -1.199 -2.894 -0.311
O -0.047 -4.864 -0.043
C 2.615 -0.055 0.644
C 4.676 -1.784 -0.322
C 4.007 -1.803 2.426
H -4.368 5.858 -1.023
H -7.349 4.200 -1.779
H -5.270 0.156 -1.303
H -0.623 3.542 -0.128
H -3.218 -2.952 -0.804
H 3.159 1.910 0.787
H 6.415 -0.886 -0.895
H 4.106 -3.404 -1.414
H 3.005 -3.435 3.114
H 5.286 -0.918 3.745

Bonds of each atom but hydrogen, with their lengths:
C1: C2 2.534, H10 2.045, H11 2.039
C2: C1 2.534, C3 2.740, H12 2.042
C3: C2 2.740, C4 2.564, H13 2.053
C4: C3 2.564, C5 2.782, C7 2.795
C5: C4 2.782, O6 2.298, H14 2.079
O6: C5 2.298
C7: C4 2.795, C8 2.858, C9 2.858, H15 2.044
C8: C7 2.858, C9 2.828, H16 2.039, H17 2.035
C9: C7 2.858, C8 2.828, H18 2.035, H19 2.039

Double bonds: C1=C2, C3=C4, C5=O6

SMILES: C=C/C=C(\C=O)C1CC1